# Geometry of NC(=O)Sc1cncnc1C[C@@H]1N[C@H](Br)OC[C@H]1N, C10H14BrN5O2S, calculated (gas phase, Å, at the energy minimum)

Rotational constants (GHz): 0.458, 0.159, 0.126

33
NC(=O)Sc1cncnc1C[C@@H]1N[C@H](Br)OC[C@H]1N
H 1.0418 -2.4267 0.7821
H -0.9348 -1.1010 -1.9983
H 2.5706 0.0599 0.6741
H 0.6882 0.2548 -0.5344
C -0.8887 -0.7204 0.5352
S -1.4091 1.7617 2.5303
C -3.2974 1.1837 -1.4154
O 2.2357 -1.2666 -2.0548
C -2.1168 1.4881 0.9413
C 0.9936 -1.2289 -2.6277
N 2.1812 -0.7376 1.1641
N -3.6331 2.2747 -0.7317
H -3.7683 1.0534 -2.3807
Br 0.7862 -2.6941 -4.0035
C -3.0268 2.4158 0.4455
N -0.0301 -1.4049 -1.6597
N -2.4478 0.2304 -1.0401
H 0.9425 -0.3380 -3.2491
C 0.2856 2.1257 2.0242
H 1.9017 -3.1350 -1.2509
H -1.4054 -1.6806 0.4751
H 3.3359 -2.2504 -0.6797
H 2.9529 -1.2435 1.5791
O 0.6255 2.2360 0.8732
N 1.0972 2.3028 3.0973
H -3.2684 3.2992 1.0229
C 1.4630 -1.5878 0.2217
H -0.5384 -0.5731 1.5544
C 2.2842 -2.1610 -0.9410
H 0.8216 1.9300 3.9875
C -1.8469 0.3642 0.1505
C 0.3231 -0.7699 -0.3894
H 2.0816 2.3390 2.8980